## Conformers, computed (isolated molecules, atoms numbered as in the SMILES, hydrogens last, machine-learned potential, ±0.004 eV)

### CSN1CCO[C@H](Cc2ccccc2)C1

conformer: shape, relative energy (eV)
- 1: C1-S2-N3-C4 66°; O6-C7-C8-C9 175°; C7-C8-C9-C10 -72°; S2 on N3 equatorial; C8 on C7 equatorial, 0.000
- 2: C1-S2-N3-C4 66°; O6-C7-C8-C9 -70°; C7-C8-C9-C10 -105°; S2 on N3 equatorial; C8 on C7 equatorial, 0.013
- 3: C1-S2-N3-C4 -116°; O6-C7-C8-C9 -69°; C7-C8-C9-C10 76°; S2 on N3 equatorial; C8 on C7 equatorial, 0.075
- 4: C1-S2-N3-C4 115°; O6-C7-C8-C9 173°; C7-C8-C9-C10 108°; S2 on N3 axial; C8 on C7 equatorial, 0.097

### CN(COC(=O)c1cc(NCOC(F)(F)F)[nH]n1)[C@H](Br)C(F)F

- 1: C1-N2-C3-O4 90°; N2-C3-O4-C5 77°; C3-O4-C5-O6 4°; O4-C5-C7-C8 -180°; C8-C9-N10-C11 21°, 0.000
- 2: C1-N2-C3-O4 -59°; N2-C3-O4-C5 -176°; C3-O4-C5-O6 2°; O4-C5-C7-C8 -179°; C8-C9-N10-C11 -143°; hydrogen bond N17-H···O12 2.28 Å, 0.019
- 3: C1-N2-C3-O4 -66°; N2-C3-O4-C5 171°; C3-O4-C5-O6 -1°; O4-C5-C7-C8 -7°; C8-C9-N10-C11 -137°; hydrogen bond N17-H···O12 2.28 Å, 0.055
- 4: C1-N2-C3-O4 149°; N2-C3-O4-C5 -79°; C3-O4-C5-O6 -5°; O4-C5-C7-C8 178°; C8-C9-N10-C11 58°, 0.066

### COC1(Cc2cccc3ccccc23)CCCCC1

- 1: C1-O2-C3-C4 70°; O2-C3-C4-C5 63°; C3-C4-C5-C6 -80°; O2 on C3 axial; C4 on C3 equatorial, 0.000
- 2: C1-O2-C3-C4 -68°; O2-C3-C4-C5 -170°; C3-C4-C5-C6 -87°; O2 on C3 axial; C4 on C3 equatorial, 0.003
- 3: C1-O2-C3-C4 55°; O2-C3-C4-C5 56°; C3-C4-C5-C6 -16°; O2 on C3 axial; C4 on C3 equatorial, 0.044
- 4: C1-O2-C3-C4 -71°; O2-C3-C4-C5 118°; C3-C4-C5-C6 -97°; O2 on C3 axial; C4 on C3 equatorial, 0.108
- 5: C1-O2-C3-C4 146°; O2-C3-C4-C5 178°; C3-C4-C5-C6 -88°; O2 on C3 axial; C4 on C3 equatorial, 0.234